# Computed reaction enthalpies from bond strengths (isolated molecules, 298.15 K, bond dissociation enthalpies in kJ/mol, machine-learned potential, ±2 kJ/mol)

CC(C)(C)N1CCN(C#N)CC1 + hydrogen sulfide (S) -> methanethiol (CS) + CC(C)N1CCN(C#N)CC1: ΔH 23.2 kJ/mol
  broken: C-C in CC(C)(C)N1CCN(C#N)CC1 341.7, S-H in hydrogen sulfide (S) 380.5
  formed: C-S in methanethiol (CS) 311.1, C-H in CC(C)N1CCN(C#N)CC1 387.9